Enthalpies of homolysis (calculated, gas phase, 298.15 K, machine-learned potential, ±0.4 kcal/mol)

CCCCCCCN

| bond | radicals formed | enthalpy of homolysis (kcal/mol) |
| --- | --- | --- |
| C-C | [CH3] + [CH2]CCCCCN | 89.8 |
| C-C | [CH2]C + [CH2]CCCCN | 88.5 |
| C-C | [CH2]CC + [CH2]CCCN | 88.9 |
| C-C | [CH2]CCC + [CH2]CCN | 88.6 |
| C-C | [CH2]CCCC + [CH2]CN | 89.0 |
| C-C | [CH2]CCCCC + [CH2]N | 81.7 |
| C-N | [CH2]CCCCCC + [NH2] | 85.5 |
| C-H | [CH2]CCCCCCN + [H] | 101.4 |
| C-H | C[CH]CCCCCN + [H] | 98.7 |
| C-H | CC[CH]CCCCN + [H] | 98.9 |
| C-H | CCC[CH]CCCN + [H] | 98.9 |
| C-H | CCCC[CH]CCN + [H] | 98.9 |
| C-H | CCCCC[CH]CN + [H] | 99.3 |
| C-H | CCCCCC[CH]N + [H] | 92.6 |
| N-H | CCCCCCC[NH] + [H] | 99.5 |

CC(=O)CC(N)CN

| bond | radicals formed | enthalpy of homolysis (kcal/mol) |
| --- | --- | --- |
| C-C | [CH3] + NCC(N)C[C]=O | 85.1 |
| C-C | C[C]=O + [CH2]C(N)CN | 84.7 |
| C-C | [CH2]C(C)=O + N[CH]CN | 77.3 |
| C-N | CC(=O)C[CH]CN + [NH2] | 88.1 |
| C-C | CC(=O)C[CH]N + [CH2]N | 76.2 |
| C-N | [CH2]C(N)CC(C)=O + [NH2] | 86.7 |
| C-H | [CH2]C(=O)CC(N)CN + [H] | 96.4 |
| C-H | CC(=O)[CH]C(N)CN + [H] | 92.7 |
| C-H | CC(=O)C[C](N)CN + [H] | 91.0 |
| N-H | CC(=O)CC([NH])CN + [H] | 100.9 |
| C-H | CC(=O)CC(N)[CH]N + [H] | 91.1 |
| N-H | CC(=O)CC(N)C[NH] + [H] | 99.6 |

NC(=O)COCO

| bond | radicals formed | enthalpy of homolysis (kcal/mol) |
| --- | --- | --- |
| C-N | [NH2] + O=[C]COCO | 100.3 |
| C-C | N[C]=O + [CH2]OCO | 85.2 |
| C-O | [CH2]C(N)=O + [O]CO | 81.7 |
| C-O | NC(=O)C[O] + [CH2]O | 88.7 |
| C-O | [CH2]OCC(N)=O + [OH] | 98.0 |
| N-H | [NH]C(=O)COCO + [H] | 113.9 |
| C-H | NC(=O)[CH]OCO + [H] | 87.4 |
| C-H | NC(=O)CO[CH]O + [H] | 97.6 |
| O-H | NC(=O)COC[O] + [H] | 105.4 |

C=CC=NO

| bond | radicals formed | enthalpy of homolysis (kcal/mol) |
| --- | --- | --- |
| C-C | [CH]=C + [CH]=NO | 111.2 |
| N-O | C=CC=[N] + [OH] | 63.4 |
| C-H | [CH]=CC=NO + [H] | 112.0 |
| C-H | C=[C]C=NO + [H] | 103.0 |
| C-H | C=C[C]=NO + [H] | 103.6 |
| O-H | C=CC=N[O] + [H] | 84.0 |